Calculated proton affinities (gas phase, 298.15 K, from a machine-learned potential, ±2 kJ/mol)

C#CC(O)C(=O)OCN(C)C:

ion formed: atom, proton affinity (kJ/mol)
- C#CC(O)C(=O)OC[NH+](C)C: N, 923.5

COC(=O)C1CCN(N(C)C)C(=O)C1:

- COC(=O)C1CCN([NH+](C)C)C(=O)C1: N, 969.6
- COC(=O)C1CCN(N(C)C)C(=[OH+])C1: O, 952.5

CN(C)C(O)C(=O)OCC#N:

- C[NH+](C)C(O)C(=O)OCC#N: N, 924.1
- CN(C)C(O)C(=[OH+])OCC#N: O, 813.2
- CN(C)C(O)C(=O)OCC#[NH+]: N, 778.2

CCCC(=O)C(N)=O:

- CCCC(=O)C(N)=[OH+]: O, 844.2
- CCCC(=[OH+])C(N)=O: O, 805.4

C=CC=NS(C)=O:

- C=CC=[NH+]S(C)=O: N, 878.7
- C=CC=NS(C)=[OH+]: O, 872.4

OCC(Cl)CCl:

- [OH2+]CC(Cl)CCl: O, 781.9

CC(=O)OC(F)Cl:

- CC(=[OH+])OC(F)Cl: O, 767.8

Nc1nonc1Cc1nc2ncc3c(c2o1)CCCC3:

- Nc1nonc1Cc1nc2[nH+]cc3c(c2o1)CCCC3: N, 942.9
- Nc1nonc1Cc1[nH+]c2ncc3c(c2o1)CCCC3: N, 921.2
- Nc1[nH+]onc1Cc1nc2ncc3c(c2o1)CCCC3: N, 883.8
- Nc1no[nH+]c1Cc1nc2ncc3c(c2o1)CCCC3: N, 871.0

CSC(O)C(C)O:

- C[SH+]C(O)C(C)O: S, 854.7
- CSC(O)C(C)[OH2+]: O, 821.4
- CSC([OH2+])C(C)O: O, 815.2

NCc1ccc(CN)[nH]1:

- NCc1ccc(C[NH3+])[nH]1: N, 933.4